Calculated heats of reaction (isolated molecules, 298.15 K, ±3 kJ/mol):

reaction,reaction enthalpy (kJ/mol),Gibbs energy of reaction (kJ/mol),log10 K
COC(=O)C(C)CCC(C)(C)Cl + Cl = COC(=O)C(C)CCC(C)C + ClCl,143.3,137.9,-24.2
CC(C)CCC(C)C(=O)O + CO = COC(=O)C(C)CCC(C)C + O,-20.8,-15.2,2.7
CCC(=O)OC + CCCC(C)C = COC(=O)C(C)CCC(C)C + C,-16.5,-4.3,0.7
CCCCC(C)C + COC(C)=O = COC(=O)C(C)CCC(C)C + C,-16.7,-2.5,0.4
COC(=O)C(C)(Cl)CCCl + Cl = COC(=O)C(C)CCCl + ClCl,111.4,106.2,-18.6
C=CC(C)C(=O)OC + Cl = COC(=O)C(C)CCCl,-69.3,-24.5,4.3
CCC(C)C(=O)OC + CCl = COC(=O)C(C)CCCl + C,-21.7,-15.4,2.7
COC(=O)C(CCl)CCCl + Cl = COC(=O)C(C)CCCl + ClCl,115.1,112.0,-19.6
COC(=O)C(C)(Cl)CCF + Cl = COC(=O)C(C)CCF + ClCl,114.3,109.6,-19.2
COC(=O)C(CCl)CCF + Cl = COC(=O)C(C)CCF + ClCl,116.7,113.7,-19.9
CCC(=O)OC + CCCF = COC(=O)C(C)CCF + C,-16.2,-5.3,0.9
CCF + COC(=O)C(C)C = COC(=O)C(C)CCF + C,-12.2,-2.8,0.5
CC(CCN(C)C)C(=O)O + CO = COC(=O)C(C)CCN(C)C + O,-18.5,-16.0,2.8
CC(C)CCN(C)C + COC=O = COC(=O)C(C)CCN(C)C + C,-45.4,-34.3,6.0
COC(=O)C(C)CC(Cl)N(C)C + Cl = COC(=O)C(C)CCN(C)C + ClCl,149.1,148.3,-26.0
CCCCN(C)C + COC(C)=O = COC(=O)C(C)CCN(C)C + C,-23.2,-6.5,1.1
CC(=O)NCCC(C)C + COC=O = COC(=O)C(C)CCNC(C)=O + C,-43.5,-32.5,5.7
CC(=O)NCCC(C)C(=O)O + CO = COC(=O)C(C)CCNC(C)=O + O,-21.3,-14.4,2.5
CCNC(C)=O + COC(=O)C(C)C = COC(=O)C(C)CCNC(C)=O + C,-18.3,-3.1,0.5
COC(=O)C(C)CCNC(=O)CCl + Cl = COC(=O)C(C)CCNC(C)=O + ClCl,112.6,107.4,-18.8
CCC(C)C(=O)OC + COC(C)=O = COC(=O)C(C)CCOC(C)=O + C,-22.9,-11.5,2.0
CC(=O)O + COC(=O)C(C)CCO = COC(=O)C(C)CCOC(C)=O + O,-15.5,-11.6,2.0
CC(=O)OCCC(C)C(=O)O + CO = COC(=O)C(C)CCOC(C)=O + O,-21.2,-15.1,2.6
CC(=O)OCCC(C)C(=O)OCCl + Cl = COC(=O)C(C)CCOC(C)=O + ClCl,122.2,115.3,-20.2
COC(=O)C(C)CC(S)Cl + Cl = COC(=O)C(C)CCS + ClCl,115.3,113.8,-19.9
COC(=O)C(C)(Cl)CCS + Cl = COC(=O)C(C)CCS + ClCl,115.7,113.1,-19.8
CC + COC(=O)CCCS = COC(=O)C(C)CCS + C,-15.4,-10.2,1.8
CC(CCS)C(=O)O + CO = COC(=O)C(C)CCS + O,-21.7,-15.2,2.7
CCC(=O)OC + CCCS(C)(=O)=O = COC(=O)C(C)CCS(C)(=O)=O + C,-19.9,-1.9,0.3
COC(=O)C(C)CCS(=O)(=O)CCl + Cl = COC(=O)C(C)CCS(C)(=O)=O + ClCl,88.9,90.0,-15.8
CCC(C)C(=O)OC + CS(C)(=O)=O = COC(=O)C(C)CCS(C)(=O)=O + C,-18.1,-5.0,0.9
COC(=O)C(C)C(Cl)CS(C)(=O)=O + Cl = COC(=O)C(C)CCS(C)(=O)=O + ClCl,113.5,113.7,-19.9